**Reaction thermochemistry (computed, isolated molecules, 298.15 K, ±0.6 kcal/mol)**

| reaction | heat of reaction (kcal/mol) | Gibbs energy of reaction (kcal/mol) |
| --- | --- | --- |
| NC(=O)C1CCCOC1 + O = N + O=C(O)C1CCCOC1 | 2.2 | 1.8 |
| NC(=O)C1CCCOC1 + ClCl = NC(=O)C1(Cl)CCCOC1 + Cl | -29.9 | -29.4 |
| NC(=O)C1CCCOC1 + ClCl = NC(=O)C1CCCOC1Cl + Cl | -32.4 | -31.8 |
| NC(=O)C1CCCOC1 + C = CC1CCCOC1 + NC=O | 8.7 | 6.0 |
| C#CCPCC(=C)C + Br = C#CCPCC(C)CBr | -13.5 | -2.4 |
| C#CCPCC(=C)C + C = C#CCPCC=C + CC | 6.4 | 5.4 |
| C#CCPCC(=C)C + C=CC=C = C#CCPCC1(C)CC=CCC1 | -36.7 | -21.3 |
| C#CCPCC(=C)C + ClCl = C#CCPC(Cl)C(=C)C + Cl | -27.7 | -27.1 |
| C#CCPCC(=C)C + [H][H] = C=CCPCC(=C)C | -40.0 | -31.1 |
| C#CCPCC(=C)C + Cl = C#CCPCC(C)(C)Cl | -16.0 | -4.6 |
| C#CCPCC(=C)C + BrBr = C#CCPCC(C)(Br)CBr | -27.4 | -15.5 |
| C#CCPCC(=C)C + O = C#CCPCC(C)CO | -5.7 | 6.0 |
| COCCC=NO + ClCl = ON=CCCOCCl + Cl | -32.2 | -31.3 |
| COCCC=NO + ClCl = COC(Cl)CC=NO + Cl | -34.2 | -33.1 |
| COCCC=NO + C = C=NO + CCCOC | 6.9 | 5.3 |
| COCCC=NO + [H][H] = COCCCNO | -13.8 | -3.8 |
| COCCC=NO + C = CC=NO + CCOC | 2.0 | 0.3 |
| O=C(O)c1ccc2ccc(Cl)cc2n1 + O[N+](=O)[O-] = O=C(O)c1ccc2cc([N+](=O)[O-])c(Cl)cc2n1 + O | -21.2 | -19.8 |
| O=C(O)c1ccc2ccc(Cl)cc2n1 + CO = COC(=O)c1ccc2ccc(Cl)cc2n1 + O | -1.8 | -0.8 |
| O=C(O)c1ccc2ccc(Cl)cc2n1 + O[N+](=O)[O-] = O=C(O)c1nc2cc(Cl)ccc2cc1[N+](=O)[O-] + O | -18.4 | -17.0 |
| O=C(O)c1ccc2ccc(Cl)cc2n1 + ClCl = O=C(O)c1ccc2c(Cl)cc(Cl)cc2n1 + Cl | -27.8 | -27.3 |
| O=C(O)c1ccc2ccc(Cl)cc2n1 = Clc1ccc2cccnc2c1 + O=C=O | -3.1 | -14.1 |
| O=C(O)c1ccc2ccc(Cl)cc2n1 + ClCl = O=C(O)c1cc(Cl)c2ccc(Cl)cc2n1 + Cl | -28.4 | -27.9 |
| O=C(O)c1ccc2ccc(Cl)cc2n1 + C = Cc1ccc2ccc(Cl)cc2n1 + O=CO | 8.2 | 5.2 |
| O=C(O)c1ccc2ccc(Cl)cc2n1 + CN = CNC(=O)c1ccc2ccc(Cl)cc2n1 + O | -9.8 | -9.5 |
| N#Cc1cc(Cl)ccn1 + ClCl = N#Cc1cc(Cl)cc(Cl)n1 + Cl | -28.9 | -28.4 |
| N#Cc1cc(Cl)ccn1 + ClCl = N#Cc1nccc(Cl)c1Cl + Cl | -24.9 | -24.3 |
| N#Cc1cc(Cl)ccn1 + O = NC(=O)c1cc(Cl)ccn1 | -25.4 | -14.0 |
| N#Cc1cc(Cl)ccn1 + O[N+](=O)[O-] = N#Cc1cc(Cl)c([N+](=O)[O-])cn1 + O | -19.5 | -18.3 |
| N#Cc1cc(Cl)ccn1 + O[N+](=O)[O-] = N#Cc1nccc(Cl)c1[N+](=O)[O-] + O | -16.8 | -15.8 |
| C=COC(=O)CP(C)C + O = CC(O)OC(=O)CP(C)C | -19.8 | -8.3 |
| C=COC(=O)CP(C)C + Br = CC(Br)OC(=O)CP(C)C | -19.2 | -7.9 |
| C=COC(=O)CP(C)C + O = C=CO + CP(C)CC(=O)O | 0.5 | -0.6 |
| C=COC(=O)CP(C)C + ClCl = C=COC(=O)C(Cl)P(C)C + Cl | -23.9 | -23.6 |
| C=COC(=O)CP(C)C + ClCl = C=COC(=O)CP(C)CCl + Cl | -26.0 | -25.4 |
| C=COC(=O)CP(C)C + Br = CP(C)CC(=O)OCCBr | -15.8 | -4.8 |
| C=COC(=O)CP(C)C + C = C=COC(C)=O + CP(C)C | 2.9 | 0.4 |
| C=COC(=O)CP(C)C + BrBr = CP(C)CC(=O)OC(Br)CBr | -26.4 | -14.8 |